**Computed electron affinities of radicals (gas phase, 298.15 K, ±0.5 kcal/mol)**

radical	anion	electron affinity (kcal/mol)
[NH]CN1CCN([N+](=O)[O-])CC1	[NH-]CN1CCN([N+](=O)[O-])CC1	34.7
[NH]N1CCN(C(=O)O)CC1	[NH-]N1CCN(C(=O)O)CC1	11.8
NN1CCN(C([O])=O)CC1	NN1CCN(C(=O)[O-])CC1	79.2
[NH]N1CCN(C=O)CC1	[NH-]N1CCN(C=O)CC1	13.3
[NH]N1CCN(CO)CC1	[NH-]N1CCN(CO)CC1	7.3
NN1CCN(C[O])CC1	NN1CCN(C[O-])CC1	50.4
[NH]N1CCN(F)CC1	[NH-]N1CCN(F)CC1	12.3
[NH]N1CCN(S)CC1	[NH-]N1CCN(S)CC1	11.1
NN1CCN([S])CC1	NN1CCN([S-])CC1	33.3
[NH]N1CCN([N+](=O)[O-])CC1	[NH-]N1CCN([N+](=O)[O-])CC1	18.4
[NH]N1CCNCC1	[NH-]N1CCNCC1	5.2
NN1CC[N]CC1	NN1CC[N-]CC1	22.1
[O]C(=O)N1CCN(Br)CC1	O=C([O-])N1CCN(Br)CC1	83.8
[O]C(=O)N1CCN(C(F)(F)F)CC1	O=C([O-])N1CCN(C(F)(F)F)CC1	84.9
[O]C(=O)N1CCN(C2CC2)CC1	O=C([O-])N1CCN(C2CC2)CC1	77.7
[O]C(=O)N1CCN(CO)CC1	O=C([O-])N1CCN(CO)CC1	80.0
[O]CN1CCN(C(=O)O)CC1	O=C(O)N1CCN(C[O-])CC1	55.0